Calculated positions (Å), relaxed positions (Å), forces (kcal/mol/Å, ±0.2) and work on the way back, half of force times distance (kcal/mol), distorted molecules. Atoms in the order of the SMILES, hydrogens last

# C=CC(C=C)N/C=C/C(F)(F)F

atom x y z x0 y0 z0 Fx Fy Fz work
C1 -0.430 0.859 2.229 -0.445 0.850 2.187 35.1 -78.1 -58.7 1.3
C2 0.246 -0.248 1.784 0.165 -0.250 1.758 -88.2 54.9 -35.3 4.0
C3 -0.153 -0.903 0.423 -0.111 -0.940 0.445 121.4 -34.9 67.7 3.9
C4 -0.804 -2.248 0.732 -0.744 -2.277 0.709 41.3 -17.6 -38.3 1.9
C5 -0.216 -3.412 0.365 -0.188 -3.440 0.382 5.6 43.7 9.6 -0.5
N6 -0.906 -0.112 -0.387 -0.982 -0.167 -0.424 -157.5 -119.4 -13.1 9.5
C7 -0.521 0.842 -1.131 -0.495 0.862 -1.185 35.0 98.8 -86.8 3.8
C8 0.659 1.444 -1.040 0.690 1.468 -1.031 46.0 31.8 6.6 1.1
C9 1.129 2.624 -1.818 1.097 2.588 -1.908 -36.6 -119.8 -147.5 9.4
F10 0.247 2.978 -2.825 0.166 2.909 -2.816 -11.9 -13.8 7.0 1.0
F11 2.271 2.313 -2.623 2.224 2.309 -2.588 -18.3 3.5 39.8 1.1
F12 1.331 3.658 -1.231 1.360 3.706 -1.208 43.9 117.9 92.7 4.5
H13 -1.149 1.332 1.629 -1.185 1.350 1.577 -19.0 10.7 -16.9 0.9
H14 -0.214 1.247 3.128 -0.209 1.275 3.150 16.3 32.3 70.1 1.3
H15 0.940 -0.771 2.334 0.912 -0.739 2.375 34.3 -20.9 27.7 -0.2
H16 1.008 -1.058 -0.008 0.848 -1.107 -0.065 -65.6 -2.6 7.3 5.1
H17 -1.776 -2.317 1.176 -1.703 -2.248 1.217 -9.6 10.8 6.1 0.1
H18 0.775 -3.539 -0.044 0.771 -3.483 -0.116 0.7 12.7 -4.9 0.5
H19 -0.690 -4.309 0.568 -0.674 -4.378 0.610 -23.3 -37.1 10.1 1.3
H20 -1.720 -0.723 -0.840 -1.726 -0.690 -0.851 51.7 47.1 31.2 0.5
H21 -1.165 1.197 -1.952 -1.171 1.199 -1.958 0.9 -9.0 15.7 -0.1
H22 1.405 1.240 -0.294 1.397 1.203 -0.261 -2.1 -11.1 9.8 0.4

Sum of the work: 50.9 kcal/mol. Energy above the relaxed shape: 49.8 kcal/mol

# CC[C@H]1CC[C@@H](N(C)C)C1=O

atom x y z x0 y0 z0 Fx Fy Fz work
C1 3.466 -0.512 0.411 3.446 -0.511 0.398 -46.2 -3.6 13.8 0.4
C2 2.200 -0.460 -0.489 2.207 -0.449 -0.485 10.2 47.4 24.3 0.3
C3 1.010 -1.103 0.171 1.000 -1.112 0.165 -21.8 11.5 -6.4 0.1
C4 0.449 -0.422 1.433 0.468 -0.432 1.432 21.9 3.2 13.3 0.2
C5 -1.061 -0.677 1.400 -1.045 -0.675 1.370 31.8 -19.3 -47.8 1.0
C6 -1.364 -0.503 -0.100 -1.390 -0.466 -0.101 -20.1 37.9 1.5 1.0
N7 -1.333 0.943 -0.511 -1.304 0.938 -0.513 20.7 -12.0 9.1 0.3
C8 -1.724 1.099 -1.892 -1.728 1.083 -1.899 -9.5 -30.7 -15.7 0.3
C9 -2.081 1.849 0.352 -2.093 1.825 0.326 -31.2 -35.9 -26.7 1.0
C10 -0.190 -1.184 -0.812 -0.200 -1.155 -0.775 6.8 77.2 168.0 4.2
O11 -0.192 -1.684 -1.829 -0.200 -1.656 -1.874 -0.6 -71.6 -150.6 2.4
H12 3.268 -0.017 1.380 3.274 -0.018 1.354 2.1 -5.6 -10.7 0.1
H13 3.744 -1.538 0.613 3.724 -1.546 0.601 0.9 -7.1 1.4 0.0
H14 4.276 -0.032 -0.041 4.294 -0.023 -0.080 29.5 17.9 -17.0 0.7
H15 2.379 -0.906 -1.430 2.398 -0.938 -1.441 6.8 -16.9 -22.4 0.5
H16 1.947 0.628 -0.742 1.951 0.591 -0.702 6.1 -29.7 12.0 0.8
H17 1.206 -2.134 0.389 1.245 -2.158 0.381 9.2 -17.7 4.9 0.4
H18 0.675 0.658 1.388 0.675 0.638 1.388 -5.3 -8.5 -0.5 0.1
H19 0.936 -0.807 2.357 0.914 -0.827 2.343 -8.9 4.7 -13.2 0.1
H20 -1.614 -0.063 2.044 -1.619 -0.058 2.054 -19.3 15.5 19.1 0.2
H21 -1.241 -1.730 1.598 -1.259 -1.718 1.617 -3.8 -2.9 8.8 0.1
H22 -2.320 -0.914 -0.400 -2.346 -0.921 -0.396 -9.4 -9.1 -1.9 0.2
H23 -1.122 0.406 -2.549 -1.155 0.422 -2.544 -15.6 19.3 15.7 0.5
H24 -2.811 0.830 -2.025 -2.795 0.842 -2.024 15.3 4.5 -1.8 0.1
H25 -1.584 2.121 -2.225 -1.567 2.112 -2.217 2.1 3.4 0.6 0.0
H26 -2.040 2.817 -0.088 -2.046 2.828 -0.093 0.1 18.6 -6.1 0.1
H27 -3.167 1.530 0.409 -3.151 1.522 0.374 17.5 8.4 2.0 0.1
H28 -1.673 1.885 1.321 -1.695 1.866 1.336 10.7 1.2 26.3 0.1

Sum of the work: 15.1 kcal/mol. Energy above the relaxed shape: 14.7 kcal/mol

# FC(F)c1cc(-c2ccc(Cl)cc2)[nH]n1

atom x y z x0 y0 z0 Fx Fy Fz work
F1 4.621 0.608 0.307 4.621 0.608 0.307 -0.2 0.1 -0.2 0.0
C2 4.047 0.396 -0.908 4.047 0.396 -0.908 0.5 0.1 -0.1 0.0
F3 4.111 1.582 -1.573 4.111 1.582 -1.573 -0.2 -0.3 0.3 0.0
C4 2.636 -0.037 -0.746 2.636 -0.037 -0.746 0.2 -0.2 -0.6 0.0
C5 1.579 0.617 -0.089 1.579 0.617 -0.089 -0.4 -0.6 0.2 0.0
C6 0.496 -0.222 -0.254 0.496 -0.222 -0.254 0.5 -0.2 -0.4 0.0
C7 -0.892 -0.109 0.186 -0.892 -0.109 0.186 -8.8 -13.6 -19.9 0.0
C8 -1.197 0.596 1.352 -1.197 0.596 1.352 -16.4 11.5 20.9 0.0
C9 -2.509 0.721 1.785 -2.509 0.721 1.785 2.6 -33.4 -52.8 0.0
C10 -3.493 0.043 0.908 -3.527 0.128 1.048 -53.3 165.1 269.2 26.8
Cl11 -5.163 0.273 1.585 -5.163 0.273 1.585 19.8 -9.2 -18.4 0.0
C12 -3.249 -0.579 -0.114 -3.249 -0.579 -0.114 23.5 -114.8 -185.1 0.0
C13 -1.933 -0.688 -0.542 -1.933 -0.688 -0.542 36.2 0.1 -6.3 0.0
N14 0.956 -1.280 -0.973 0.956 -1.280 -0.973 0.0 -0.1 0.1 0.0
N15 2.257 -1.194 -1.277 2.257 -1.194 -1.277 0.0 0.4 0.3 0.0
H16 4.636 -0.340 -1.449 4.636 -0.340 -1.449 -0.1 0.1 0.0 0.0
H17 1.598 1.572 0.404 1.598 1.572 0.404 0.0 0.4 0.3 0.0
H18 -0.399 1.036 1.933 -0.399 1.036 1.933 1.3 0.3 0.0 0.0
H19 -2.745 1.264 2.688 -2.745 1.264 2.688 -8.3 -3.4 -3.6 0.0
H20 -4.056 -1.022 -0.679 -4.056 -1.022 -0.679 2.2 -2.6 -3.8 0.0
H21 -1.725 -1.209 -1.467 -1.725 -1.209 -1.467 0.8 0.4 -0.2 0.0
H22 0.453 -2.113 -1.218 0.453 -2.113 -1.218 -0.1 0.0 0.1 0.0

Sum of the work: 26.8 kcal/mol. Energy above the relaxed shape: 23.8 kcal/mol